**Geometry and vibrations of CS[C@@H]1C(=O)N[C@@H]1OC(C)=O, C6H9NO3S (calculated, isolated molecules, Å, at the energy minimum)**

Frequencies (harmonic, cm-1): 48, 64, 76, 97, 103, 135, 162, 187, 209, 286, 353, 411, 508, 513, 535, 609, 642, 668, 729, 789, 802, 908, 942, 981, 1008, 1012, 1015, 1043, 1074, 1100, 1154, 1185, 1258, 1275, 1299, 1355, 1384, 1400, 1422, 1476, 1479, 1487, 1497, 1799, 1870, 3053, 3066, 3106, 3116, 3141, 3147, 3156, 3184, 3628
Zero-point energy: 95.7 kcal/mol
Entropy at 298.15 K (vibrations below 60 cm^-1 counted as 60): 459.9 J/(mol K)
Rotational constants (GHz): 1.463, 0.713, 0.560

20
CS[C@@H]1C(=O)N[C@@H]1OC(C)=O C6H9NO3S
C -1.259 0.652 2.049
S 0.506 0.814 2.376
C 1.101 1.371 0.792
C 0.203 2.304 -0.054
O -0.316 3.372 0.097
N 0.235 1.414 -1.103
C 1.084 0.448 -0.459
O 0.467 -0.806 -0.208
C 0.233 -1.530 -1.326
C -0.386 -2.851 -0.995
O 0.495 -1.125 -2.430
H -1.450 -0.115 1.304
H -1.675 1.607 1.735
H -1.710 0.360 2.994
H 2.082 1.810 0.961
H -0.032 1.497 -2.070
H 2.037 0.278 -0.954
H 0.259 -3.396 -0.309
H -0.536 -3.418 -1.906
H -1.338 -2.688 -0.493